# Tautomers (calculated, gas phase, 298.15 K, ±1.6 kJ/mol)

tautomer A        tautomer B        ΔH (A to B) (kJ/mol)  ΔG (A to B) (kJ/mol)
CC(C)(C)C(O)C=CO  CC(C)(C)C(O)CC=O  -30                   -33
CC(C)C(O)C=CO     CC(C)C(O)CC=O     -32                   -33